# Isomers, computed (isolated molecules, 298.15 K)

## C12H17N3 (±0.2 kcal/mol)

isomer: ΔH relative to the lowest isomer listed (kcal/mol)
- c1cnc(C[C@H]2CNC[C@@H]3CC[C@H]32)cn1: 8.0
- c1cnc(C[C@H]2CNC[C@H]3CC[C@@H]32)cn1: 6.0
- c1cnc(C[C@H]2CNC[C@@H]3CC[C@@H]32)cn1: 1.3
- c1cnc(C[C@H]2CNC[C@H]3CC[C@H]32)cn1: 0.0

## C12H21ClO3 (±0.3 kcal/mol)

- CO[C@H]1OC[C@@H]2CC[C@H](C(C)C)C[C@]2(Cl)O1: 2.8
- CO[C@H]1OC[C@@H]2CC[C@@H](C(C)C)C[C@]2(Cl)O1: 2.6
- CO[C@H]1OC[C@H]2CC[C@@H](C(C)C)C[C@@]2(Cl)O1: 2.6
- CO[C@H]1OC[C@H]2CC[C@H](C(C)C)C[C@]2(Cl)O1: 0.0

## C11H12 (±0.5 kcal/mol)

- C#Cc1ccccc1C(C)C: 13.7
- C#Cc1ccc(C(C)C)cc1: 13.7
- C#Cc1cc(C)cc(CC)c1: 12.2
- C=Cc1ccc(C2CC2)cc1: 9.6
- C=CCc1ccc(C=C)cc1: 4.3
- C=Cc1ccc(C(=C)C)cc1: 0.0

## C6H9BO2Si (±0.5 kcal/mol)

- OB(O)c1ccc([SiH3])cc1: 0.1
- OB(O)c1cccc([SiH3])c1: 0.0

## C9H12O4 (±0.2 kcal/mol)

- CC(=O)C[C@H](O)/C=C/C(=O)[C@H]1CO1: 3.3
- CC(=O)C[C@H](O)/C=C\C(=O)[C@H]1CO1: 1.0
- CC(=O)C[C@H](O)/C=C\C(=O)[C@@H]1CO1: 0.6
- CC(=O)C[C@H](O)/C=C/C(=O)[C@@H]1CO1: 0.0

## C4H5BO3 (±0.18 kcal/mol)

- C#C[C@H]1O[C@@H]1B(O)O: 0.4
- C#C[C@H]1O[C@H]1B(O)O: 0.0

## C4H5N5O (±0.2 kcal/mol)

- Nc1ncc(/C=N\O)nn1: 1.3
- Nc1ncc(/C=N/O)nn1: 0.0

## C7H9NS (±0.4 kcal/mol)

- C=Cc1cc[nH]c1SC: 17.6
- N#CC[C@H]1CCC=C1S: 14.5
- CSc1cccc(N)c1: 0.0